Enthalpies of isomers, calculated (gas phase, 298.15 K, ±0.9 kJ/mol)

C6H11NOS

{"isomer": "NCCC(=O)/C=C/CS", "delta_h_relative_to_the_lowest_isomer_listed_kj_per_mol": 0.0}
{"isomer": "NCCC(=O)/C=C\\CS", "delta_h_relative_to_the_lowest_isomer_listed_kj_per_mol": 6.5}

C7H16NO2PS

{"isomer": "CP(C)[C@@H]1CC[C@@H](S(N)(=O)=O)C1", "delta_h_relative_to_the_lowest_isomer_listed_kj_per_mol": 0.0}
{"isomer": "CP(C)[C@@H]1CC[C@H](S(N)(=O)=O)C1", "delta_h_relative_to_the_lowest_isomer_listed_kj_per_mol": 1.5}